Geometry, computed (gas phase, Å, at the energy minimum)

23
C8H13NO
H -2.2505 -2.3625 0.6516
H 1.1186 -1.5427 1.5303
H 1.6461 0.3427 0.4309
H 2.0325 2.2018 -1.2066
H 0.0924 2.8827 1.0610
H -0.0022 -2.8657 1.2367
C -1.6347 -2.1779 -1.3465
C 0.8439 0.8825 0.9391
H 1.8374 2.7481 1.2263
H 0.9597 -2.2281 -0.1001
H -1.2177 -3.0753 -3.3854
C 1.1401 2.6870 -0.8076
C -1.4059 -2.6614 -2.4262
H 1.2422 3.7582 -0.9742
C 0.4213 -1.9573 0.8108
H -2.5996 -0.7930 -0.0905
H 0.9539 0.6688 2.0053
C -0.4992 0.3325 0.4897
C 0.9741 2.3750 0.6729
C -1.8680 -1.5934 -0.0208
H 0.2777 2.3384 -1.3720
N -0.6575 -1.0270 0.5465
O -1.4045 1.0667 0.1287

Structure: C#CCN(C)C(=O)CCC

31
C10H11ClN6O2S
C 1.4547 -2.2805 -0.5238
C 0.4710 -1.2571 1.5819
C -1.8000 2.3006 0.3177
C 0.6282 -0.1908 2.4803
H -3.8887 2.2311 -0.2522
H -1.9787 2.6008 1.3394
C -1.7360 -0.9552 1.8238
O 2.8960 0.1470 -2.3841
S 1.8378 0.3188 -1.4482
H 1.6073 0.1720 2.7577
C -0.4299 1.6932 -1.4934
H 0.7506 -1.4871 -2.4135
C -0.5258 2.1120 -0.1625
H -0.1199 -0.8727 -1.0059
Cl -3.3352 -1.4031 1.3871
N -0.4034 0.4430 3.0101
C 0.8615 -1.1642 -1.3792
H 2.5271 -1.3396 1.1164
N -0.7520 -1.6475 1.2518
O 2.1023 0.7403 -0.1075
N -1.6386 0.0551 2.6717
H 0.3591 2.2672 0.4337
H 1.8004 -2.8929 1.4990
H 0.7706 -3.1230 -0.6180
C -2.8634 2.0971 -0.5649
N -1.4741 1.5161 -2.2933
N 0.8166 1.4367 -2.1099
H 2.4134 -2.5938 -0.9362
N -2.7046 1.7390 -1.8331
C 1.6438 -1.9539 0.9633
H 0.7096 1.2915 -3.1081

Structure: O=S(=O)(CCCc1cnnc(Cl)n1)Nc1cccnn1

10
C2H6FN
H -1.1201 0.9526 0.4143
N -0.7790 -0.4629 -1.0226
H 1.4305 -0.7316 0.4358
H 0.0366 -0.9852 1.4986
H -0.0279 -0.9417 -1.4991
C 0.6049 -0.2394 0.9490
H 1.0145 0.4886 1.6435
C -0.2818 0.4433 -0.0580
H -1.3576 0.0013 -1.7065
F 0.4799 1.4750 -0.6551

Structure: C[C@H](N)F

21
C6H14O
H -1.0469 -0.4015 -1.6174
C -0.2708 1.3025 0.4431
H -0.2409 -1.8914 -2.0901
C -2.3067 1.4363 1.5685
H -0.0565 -1.4626 0.3739
H 0.5355 -0.3393 -2.3998
H -2.8559 1.6323 0.6419
H 2.5972 -1.3216 -1.1290
H -0.7794 1.5153 -0.5055
H 1.4583 0.3070 1.1804
H -2.9437 0.8805 2.2506
H -2.0415 2.3955 2.0249
C 0.9357 0.4161 0.2276
C 1.8968 -1.7890 -0.4333
C -0.0772 -0.8931 -1.6843
H 1.6190 0.9309 -0.4556
H 2.3923 -1.8708 0.5342
O -1.1627 0.6546 1.3254
H 0.0392 2.2647 0.8692
C 0.6168 -0.9697 -0.3303
H 1.6915 -2.7967 -0.7944

Structure: COCCC(C)C

17
C8H5F3O
C 1.1921 -0.3717 0.0223
C -3.2597 0.9719 -1.2929
C -1.9482 1.3258 -0.8559
H -4.0218 -1.0928 -1.6740
C 2.8299 -0.3237 1.8731
C -3.2703 -0.3811 -1.3875
H 2.7559 -1.7420 0.3135
H -1.5555 2.3079 -0.6641
F 2.0305 -0.9832 2.7106
H 3.2770 -0.1309 -0.1790
H -4.0801 1.6325 -1.5066
F 2.6730 0.9805 2.1046
C 2.5563 -0.6774 0.4280
O -2.0671 -0.9012 -1.0426
C 0.0597 -0.1317 -0.3187
C -1.2639 0.1559 -0.7187
F 4.0921 -0.6387 2.1878

Structure: FC(F)(F)CC#Cc1ccco1

17
C5H8F2OSi
H 0.1865 1.2298 2.0916
C -0.4988 -1.6676 -0.0937
H -1.0985 -2.5223 0.2072
C -0.9774 -0.4703 0.2689
F 1.1857 2.4404 0.8665
H 0.7745 -3.1332 -1.9923
F 1.6771 0.3309 1.1330
O -2.4730 1.8974 0.1700
C -0.3149 0.8461 -0.0124
H 0.2939 0.8102 -0.9189
H -1.9071 -0.4001 0.8213
H -0.9189 2.9093 -0.5992
C -1.3188 1.9800 -0.1665
H 2.1079 -2.5292 -0.0970
H 1.5672 -0.8780 -1.7579
C 0.6493 1.2129 1.1057
Si 1.0654 -2.0564 -1.0261

Structure: O=C[C@H](/C=C\[SiH3])C(F)F